**Geometry, computed (isolated molecules, Å, at the energy minimum)**

C#CC[C@@H]([SiH3])c1ccccc1, C10H12Si:

23
C#CC[C@@H]([SiH3])c1ccccc1
H -2.1982 -2.1014 0.8150
Si -2.4967 -1.0552 -0.1847
H 0.7322 3.4353 1.2947
C 0.6689 2.3561 1.2877
H -0.7010 -1.9405 -2.3495
H -0.4762 2.2942 -0.5249
H 0.2176 -2.2408 -0.8912
H -1.1549 0.3906 -1.6153
C -0.0746 -1.4599 -1.5956
H 1.8082 2.1138 3.0925
H 2.9625 -0.0357 -3.2229
C 2.0991 -0.4479 -2.7636
C 1.1237 -0.9254 -2.2405
C -0.0145 1.7120 0.2622
C 1.1891 0.2280 2.2706
C -0.8831 -0.3646 -0.8725
H -3.2725 0.0262 0.4500
C 0.5008 -0.4124 1.2470
H 0.4388 -1.4933 1.2467
H 1.6570 -0.3581 3.0492
H -3.2912 -1.6574 -1.2772
C -0.1092 0.3209 0.2263
C 1.2742 1.6157 2.2960

Rotational constants (GHz): 1.141, 0.780, 0.566

O=c1cc(C2CCC2)cc[nH]1, C9H11NO:

22
O=c1cc(C2CCC2)cc[nH]1
C 1.4240 0.6300 0.8923
C 0.8892 -2.0160 1.7940
C 0.2552 -1.4664 0.6131
C -1.9341 1.0926 -1.9886
H -1.5002 1.6626 0.0796
C -0.1519 0.3637 -1.0430
H -0.4287 -2.1236 0.0971
H 2.7274 0.7006 2.5941
C -1.3844 -0.3159 -1.6738
H -1.9881 -0.8032 -0.9088
H -0.5191 2.6100 -1.0603
H -1.6214 1.4272 -2.9763
H -1.2224 -1.0061 -2.4982
H 1.6346 1.6357 0.5632
C -1.0040 1.6513 -0.8908
H 2.2095 -1.4964 3.2490
C 2.0250 0.1371 1.9996
O 0.7186 -3.1381 2.2472
H -3.0027 1.2553 -1.8776
C 0.5046 -0.2023 0.1740
H 0.6079 0.5332 -1.8106
N 1.7611 -1.1311 2.4247

Rotational constants (GHz): 2.506, 0.677, 0.555

CN(CCl)C(=O)CCF, C5H9ClFNO:

18
CN(CCl)C(=O)CCF
C -1.1052 -1.3837 -0.5572
H 0.4053 -1.5238 -2.7492
F -0.6692 2.4641 2.7188
H 1.1386 1.7430 2.2039
N 0.0245 -0.6166 -0.9136
O 1.5665 0.9323 -0.3161
C 0.9515 -1.2197 -1.8589
H 1.4382 -2.0912 -1.4195
Cl -0.7156 -2.7155 0.6229
H -0.6452 0.0843 1.6732
H -1.5055 -1.8876 -1.4296
H -1.8704 -0.7880 -0.0792
H 0.4073 2.8910 1.0725
H -1.3846 1.2317 0.5637
H 1.7032 -0.4846 -2.1190
C 0.4826 0.4165 -0.1217
C 0.2102 2.0470 1.7280
C -0.4321 0.9007 0.9809

Rotational constants (GHz): 1.865, 0.773, 0.593

O=C(O)/N=C\C=C/C1CCC1, C8H11NO2:

22
O=C(O)/N=C\C=C/C1CCC1
C 2.0447 2.6409 2.2449
N 1.9786 2.4508 0.8657
H 3.1847 2.3298 3.6776
C -0.5770 -0.6491 -0.8372
H 0.5507 -2.4363 -1.6636
C -0.3951 -0.3212 0.5981
C -2.0283 -0.7292 -1.3811
H 0.3872 0.7462 2.2214
O 1.2655 3.2807 2.9009
H -2.7114 -1.0357 -0.5885
C 0.3746 0.6350 1.1444
C -1.5950 -1.9370 -2.2377
H -2.4287 0.1515 -1.8772
H -2.2989 -2.7564 -2.3557
H -0.9672 -0.9460 1.2781
C 1.2030 1.5577 0.3818
O 3.1648 2.0869 2.7444
C -0.4137 -2.1320 -1.2646
H -0.6876 -2.7947 -0.4432
H -1.2481 -1.6202 -3.2197
H 0.0217 -0.0150 -1.4883
H 1.1756 1.4935 -0.7004

Rotational constants (GHz): 3.711, 0.390, 0.383

O=C(O)/N=C\C=C\C1CCC1, C8H11NO2:

22
O=C(O)/N=C\C=C\C1CCC1
C 0.6228 -0.1932 0.0517
C 0.4851 3.9762 -0.2197
H -1.4326 -0.6432 -0.2288
H -0.4671 1.5890 -0.2444
H 0.7035 -2.6182 -1.1744
H 0.3061 -2.4788 1.4950
O -0.0381 4.1121 -1.2948
H 2.6171 1.5201 0.2192
C -1.0552 -3.2461 -0.0360
H -0.7038 -4.2690 0.0693
O 0.0384 4.5612 0.9064
H -0.7309 5.0805 0.6443
C 0.4995 1.1373 -0.0547
C -0.3446 -2.3395 -1.0625
H -0.7885 -2.2135 -2.0467
N 1.6699 3.2849 0.0254
H -1.3691 -2.0116 1.8498
C -0.4892 -1.1639 -0.0600
H -2.1322 -3.2534 -0.1953
C 1.6575 2.0088 0.0677
C -0.6598 -2.2293 1.0552
H 1.6112 -0.6104 0.2330

Rotational constants (GHz): 3.106, 0.381, 0.379